# Vibrations, computed (gas phase, harmonic)

## Nc1ccc(C#[N+][O-])cc1, C7H6N2O

Vibrational wavenumbers, cm⁻¹: 41, 62, 181, 312, 340, 364, 368, 412, 429, 454, 493, 509, 574, 654, 669, 724, 828, 838, 847, 958, 974, 1031, 1086, 1117, 1147, 1200, 1313, 1319, 1357, 1408, 1466, 1561, 1619, 1655, 1674, 2390, 3181, 3181, 3206, 3208, 3578, 3684
Zero-point energy: 74.9 kcal/mol
Entropy at 298.15 K (vibrations below 60 cm^-1 counted as 60): 387.6 J/(mol K)
Rotational constants (GHz): 5.634, 0.603, 0.545

## FC(F)BCOC(F)(F)F, C3H4BF5O

Vibrational wavenumbers, cm⁻¹: 18, 44, 67, 84, 141, 201, 260, 356, 434, 437, 495, 511, 560, 629, 639, 682, 810, 886, 971, 984, 1056, 1097, 1127, 1192, 1196, 1266, 1271, 1321, 1362, 1385, 1418, 1446, 2695, 3011, 3052, 3053
Zero-point energy: 51.7 kcal/mol
Entropy at 298.15 K (vibrations below 60 cm^-1 counted as 60): 426.4 J/(mol K)
Rotational constants (GHz): 3.289, 0.486, 0.468

## OC/C=C/[C@H]1C[C@H]1CCl, C7H11ClO

Vibrational wavenumbers, cm⁻¹: 19, 68, 97, 138, 162, 222, 304, 321, 360, 397, 449, 493, 622, 740, 794, 812, 847, 885, 908, 946, 986, 998, 1033, 1064, 1068, 1103, 1134, 1137, 1149, 1210, 1223, 1258, 1297, 1313, 1336, 1377, 1406, 1422, 1432, 1488, 1503, 1515, 1718, 3027, 3096, 3103, 3138, 3148, 3155, 3161, 3165, 3181, 3239, 3825
Zero-point energy: 105.8 kcal/mol
Entropy at 298.15 K (vibrations below 60 cm^-1 counted as 60): 415.9 J/(mol K)
Rotational constants (GHz): 1.568, 0.930, 0.666

## OC/C=C/[C@H]1C[C@@H]1CCl, C7H11ClO

Vibrational wavenumbers, cm⁻¹: 38, 60, 99, 109, 137, 195, 300, 314, 357, 374, 400, 520, 577, 740, 796, 812, 875, 898, 923, 960, 971, 997, 1051, 1069, 1087, 1108, 1112, 1143, 1158, 1206, 1227, 1253, 1293, 1304, 1330, 1360, 1375, 1424, 1446, 1492, 1509, 1514, 1718, 3022, 3083, 3095, 3131, 3143, 3144, 3150, 3162, 3176, 3240, 3838
Zero-point energy: 105.5 kcal/mol
Entropy at 298.15 K (vibrations below 60 cm^-1 counted as 60): 423.8 J/(mol K)
Rotational constants (GHz): 3.394, 0.464, 0.424

## OC/C=C\[C@H]1C[C@@H]1CCl, C7H11ClO

Vibrational wavenumbers, cm⁻¹: 49, 78, 93, 102, 196, 221, 282, 352, 399, 411, 451, 483, 706, 724, 741, 815, 853, 886, 906, 947, 979, 984, 1006, 1054, 1071, 1106, 1123, 1141, 1178, 1225, 1230, 1249, 1284, 1291, 1328, 1390, 1412, 1428, 1463, 1492, 1503, 1505, 1714, 2998, 3066, 3088, 3129, 3140, 3149, 3152, 3172, 3204, 3232, 3794
Zero-point energy: 105.7 kcal/mol
Entropy at 298.15 K (vibrations below 60 cm^-1 counted as 60): 414.4 J/(mol K)
Rotational constants (GHz): 1.653, 1.008, 0.693